# Bonds broken and formed, calculated (isolated molecules, 298.15 K, bond dissociation enthalpies in kJ/mol, from a machine-learned potential, ±2 kJ/mol)

CC(C=O)CCBr + CCl (chloromethane) → CC(C)CCBr + O=CCl; broken C-C in CC(C=O)CCBr 346.5, C-Cl in CCl (chloromethane) 349.7; formed C-C in CC(C)CCBr 370.4, C-Cl in O=CCl 347.1; ΔH 696.2 - 717.5 = -21.3 kJ/mol

CC(C)(Cl)CC(=O)O + CCl (chloromethane) → CC(C(=O)O)C(C)(C)Cl + Cl (hydrogen chloride); broken C-H in CC(C)(Cl)CC(=O)O 402.7, C-Cl in CCl (chloromethane) 349.7; formed C-C in CC(C(=O)O)C(C)(C)Cl 352.6, H-Cl in Cl (hydrogen chloride) 431.1; ΔH 752.4 - 783.7 = -31.3 kJ/mol